# Enthalpies of isomers (calculated, gas phase, 298.15 K)

## C10H7N3O (±0.6 kcal/mol)

isomer: enthalpy above the lowest of these (kcal/mol)
N#Cc1ccc(-c2cc(N)on2)cc1: 0.0
N#CCc1cc(-c2ccncc2)on1: 9.7

## C11H21NO3 (±0.2 kcal/mol)

CCO[C@]12CCN[C@@]1(OCC)CCCO2: 0.0
CCO[C@]12CCN[C@]1(OCC)CCCO2: 0.8